Reaction enthalpies from bond strengths, computed (gas phase, 298.15 K, bond dissociation enthalpies in kcal/mol, machine-learned potential, ±0.6 kcal/mol)

C[Si](C)(C)c1cc(C2CO2)n[nH]1 + OO -> OC1CO1 + C[Si](C)(C)c1cc(O)n[nH]1; broken C-C in C[Si](C)(C)c1cc(C2CO2)n[nH]1 114.8, O-O in OO 50.1; formed C-O in OC1CO1 105.5, C-O in C[Si](C)(C)c1cc(O)n[nH]1 117.0; ΔH 164.9 - 222.5 = -57.6 kcal/mol